## Geometry (calculated, gas phase, Å, at the energy minimum)

### CO/C(Cc1ccncc1)=N\CC(=O)O, C10H12N2O3

Rotational constants (GHz): 1.179, 0.287, 0.257

27
CO/C(Cc1ccncc1)=N\CC(=O)O
C -1.3715 0.6800 2.0143
O -1.6291 0.5665 0.6145
C -0.6462 0.8346 -0.2696
C 0.7521 1.0860 0.2163
C 1.4378 -0.1717 0.6993
C 2.2673 -0.1529 1.8157
C 2.8994 -1.3261 2.2100
N 2.7580 -2.4931 1.5784
C 1.9604 -2.5020 0.5076
C 1.2857 -1.3833 0.0328
N -0.8981 0.8262 -1.5138
C -2.2577 0.5335 -1.9316
C -2.3634 0.5568 -3.4483
O -3.3886 0.3225 -4.0251
O -1.2272 0.8590 -4.0858
H -2.2911 0.3754 2.5007
H -0.5610 0.0232 2.3222
H -1.1459 1.7102 2.2844
H 1.2992 1.4989 -0.6288
H 0.7576 1.8320 1.0108
H 2.4226 0.7601 2.3753
H 3.5483 -1.3293 3.0763
H 1.8553 -3.4530 0.0022
H 0.6559 -1.4588 -0.8434
H -2.9707 1.2587 -1.5365
H -2.5878 -0.4486 -1.5895
H -0.5612 0.9950 -3.3884

### CCO[C@]1(NO)[C@@H]2CCCS[C@H]2N(C(=O)c2nn[nH]n2)[C@H]1N, C11H19N7O3S

Rotational constants (GHz): 0.367, 0.221, 0.187

41
CCO[C@]1(NO)[C@@H]2CCCS[C@H]2N(C(=O)c2nn[nH]n2)[C@H]1N
C -3.4678 0.7029 -1.5701
C -2.1428 1.3348 -1.9190
O -1.1188 0.4195 -1.5131
C 0.1465 0.9553 -1.2181
N 0.5570 1.7614 -2.3591
O 1.9585 2.0464 -2.2927
C 1.0349 -0.2188 -0.8230
C 1.1355 -1.4210 -1.7383
C 2.1160 -2.4379 -1.1466
C 1.7541 -2.8844 0.2675
S 1.7192 -1.5310 1.4798
C 0.4753 -0.5979 0.5402
N 0.1047 0.6920 1.1050
C -0.4263 0.9461 2.3240
O -0.7075 2.0724 2.6991
C -0.6846 -0.2390 3.1927
N -1.4029 -1.3173 2.7983
N -1.4632 -2.1104 3.8349
N -0.7896 -1.4953 4.7876
N -0.2882 -0.3216 4.4538
C 0.0980 1.7679 0.1006
N 1.1579 2.7426 0.2484
H -4.2870 1.3406 -1.8998
H -3.5654 -0.2654 -2.0574
H -3.5485 0.5557 -0.4946
H -2.0198 2.2951 -1.4179
H -2.0629 1.5165 -2.9915
H 0.4833 1.1651 -3.1778
H 1.9537 2.8686 -1.7878
H 2.0362 0.1921 -0.6729
H 1.4851 -1.1148 -2.7261
H 0.1483 -1.8696 -1.8636
H 2.1539 -3.3229 -1.7855
H 3.1180 -2.0046 -1.1330
H 0.7775 -3.3725 0.2833
H 2.4866 -3.5942 0.6482
H -0.4021 -1.2387 0.4363
H -0.6713 -1.8970 5.7024
H -0.8430 2.3043 0.1910
H 0.9537 3.3021 1.0676
H 2.0379 2.2730 0.4274

### CC(C)(C)CC#CC(N)=O, C8H13NO

Rotational constants (GHz): 3.065, 0.541, 0.517

23
CC(C)(C)CC#CC(N)=O
C 0.0121 1.1412 2.6026
C 0.2719 0.3760 1.3085
C 1.7149 0.5891 0.8631
C 0.0084 -1.1102 1.5277
C -0.6943 0.9264 0.2404
C -0.5585 0.2759 -1.0593
C -0.4047 -0.2772 -2.1221
C -0.1802 -0.9381 -3.4004
N -1.3212 -1.2901 -4.0478
O 0.9307 -1.1557 -3.8402
H 0.1924 2.2089 2.4679
H 0.6711 0.7857 3.3950
H -1.0184 1.0090 2.9357
H 1.9246 1.6499 0.7170
H 1.9189 0.0692 -0.0725
H 2.4014 0.2107 1.6210
H -1.0212 -1.2808 1.8470
H 0.1819 -1.6781 0.6140
H 0.6703 -1.5003 2.3014
H -1.7224 0.8130 0.5919
H -0.5152 1.9967 0.1130
H -1.2410 -1.7380 -4.9417
H -2.2215 -1.0833 -3.6623

### COCC(=O)SCc1ccc(Cl)cc1, C10H11ClO2S

Rotational constants (GHz): 1.038, 0.242, 0.231

25
COCC(=O)SCc1ccc(Cl)cc1
C 2.5333 0.4276 2.4257
O 1.6682 -0.3800 3.2064
C 0.3760 0.1482 3.2862
C -0.5078 -0.2097 2.0999
O -1.5484 0.3623 1.8834
S 0.1098 -1.5639 1.1409
C -1.1960 -1.6108 -0.1225
C -0.9276 -0.6821 -1.2694
C -1.4781 0.5988 -1.2933
C -1.2147 1.4654 -2.3479
C -0.3945 1.0433 -3.3845
Cl -0.0627 2.1178 -4.7016
C 0.1629 -0.2286 -3.3851
C -0.1083 -1.0830 -2.3245
H 3.4997 -0.0658 2.4143
H 2.1697 0.5285 1.4005
H 2.6355 1.4195 2.8727
H -0.1015 -0.2713 4.1722
H 0.3758 1.2383 3.3776
H -2.1322 -1.3694 0.3758
H -1.2261 -2.6465 -0.4557
H -2.1089 0.9206 -0.4770
H -1.6411 2.4571 -2.3690
H 0.7936 -0.5406 -4.2041
H 0.3231 -2.0757 -2.3211